Computed effects of one substituent (gas phase, 298.15 K, machine-learned potential, ±1.8 kJ/mol)

**Bond dissociation enthalpy**

substituent: molecule, product, bond dissociation enthalpy (kJ/mol)
- methylthio: CSc1cc(Br)n[nH]1, CSC1=CC(Br)=N[N]1 + [H], 400.5
- acetamido: CC(=O)Nc1cc(Br)n[nH]1, CC(=O)NC1=CC(Br)=N[N]1 + [H], 403.0
- mercapto: Sc1cc(Br)n[nH]1, SC1=CC(Br)=N[N]1 + [H], 406.9
- phenyl: Brc1cc(-c2ccccc2)[nH]n1, BrC1=N[N]C(c2ccccc2)=C1 + [H], 412.8
- trifluoromethoxy: FC(F)(F)Oc1cc(Br)n[nH]1, FC(F)(F)OC1=CC(Br)=N[N]1 + [H], 416.3
- tert-butyl: CC(C)(C)c1cc(Br)n[nH]1, CC(C)(C)C1=CC(Br)=N[N]1 + [H], 426.7
- fluoromethyl: FCc1cc(Br)n[nH]1, FCC1=CC(Br)=N[N]1 + [H], 431.5
- cyano: N#Cc1cc(Br)n[nH]1, N#CC1=CC(Br)=N[N]1 + [H], 439.3
- dihydroxyboryl: OB(O)c1cc(Br)n[nH]1, OB(O)C1=CC(Br)=N[N]1 + [H], 440.4
- H: Brc1cc[nH]n1, BrC1=N[N]C=C1 + [H], 441.5
- methylsulfonyl: CS(=O)(=O)c1cc(Br)n[nH]1, CS(=O)(=O)C1=CC(Br)=N[N]1 + [H], 447.4
- acetyl: CC(=O)c1cc(Br)n[nH]1, CC(=O)C1=CC(Br)=N[N]1 + [H], 448.3

**Oxime formation with NO**

substituent: molecule, product, reaction enthalpy (kJ/mol)
- ethynyl: C#CC(=O)CF, C#CC(CF)=NO + O, -60.5
- H: O=CCF, ON=CCF + O, -59.1
- carboxy: O=C(O)C(=O)CF, O=C(O)C(CF)=NO + O, -53.2
- fluoromethyl: O=C(CF)CF, ON=C(CF)CF + O, -53.1
- vinyl: C=CC(=O)CF, C=CC(CF)=NO + O, -52.9
- oxiranyl: O=C(CF)C1CO1, ON=C(CF)C1CO1 + O, -50.6
- benzyl: O=C(CF)Cc1ccccc1, ON=C(CF)Cc1ccccc1 + O, -50.1
- methoxymethyl: COCC(=O)CF, COCC(CF)=NO + O, -48.9
- 2-hydroxyethyl: O=C(CF)CCO, OCCC(CF)=NO + O, -44.7
- phenyl: O=C(CF)c1ccccc1, ON=C(CF)c1ccccc1 + O, -43.8
- ethyl: CCC(=O)CF, CCC(CF)=NO + O, -43.4
- aminomethyl: NCC(=O)CF, NCC(CF)=NO + O, -43.4
- hydroxymethyl: O=C(CO)CF, OCC(CF)=NO + O, -40.2

**Proton affinity**

substituent: molecule, product, proton affinity (kJ/mol)
- cyano: N#CN1CCN(c2ccccc2)CC1, N#CN1CC[NH+](c2ccccc2)CC1, 912.6
- nitro: O=[N+]([O-])N1CCN(c2ccccc2)CC1, O=[N+]([O-])N1CC[NH+](c2ccccc2)CC1, 920.1
- formyl: O=CN1CCN(c2ccccc2)CC1, O=CN1CC[NH+](c2ccccc2)CC1, 926.1
- trifluoromethyl: FC(F)(F)N1CCN(c2ccccc2)CC1, FC(F)(F)N1CC[NH+](c2ccccc2)CC1, 927.7
- fluoro: FN1CCN(c2ccccc2)CC1, FN1CC[NH+](c2ccccc2)CC1, 928.6
- chloro: ClN1CCN(c2ccccc2)CC1, ClN1CC[NH+](c2ccccc2)CC1, 932.8
- mercapto: SN1CCN(c2ccccc2)CC1, SN1CC[NH+](c2ccccc2)CC1, 942.7
- ethynyl: C#CN1CCN(c2ccccc2)CC1, C#CN1CC[NH+](c2ccccc2)CC1, 942.9
- methylsulfonyl: CS(=O)(=O)N1CCN(c2ccccc2)CC1, CS(=O)(=O)N1CC[NH+](c2ccccc2)CC1, 944.3
- carbamoyl: NC(=O)N1CCN(c2ccccc2)CC1, NC(=O)N1CC[NH+](c2ccccc2)CC1, 949.7
- methylthio: CSN1CCN(c2ccccc2)CC1, CSN1CC[NH+](c2ccccc2)CC1, 950.0
- carboxy: O=C(O)N1CCN(c2ccccc2)CC1, O=C(O)N1CC[NH+](c2ccccc2)CC1, 950.1
- methoxy: CON1CCN(c2ccccc2)CC1, CON1CC[NH+](c2ccccc2)CC1, 954.4
- methyl: CN1CCN(c2ccccc2)CC1, CN1CC[NH+](c2ccccc2)CC1, 959.6
- ethyl: CCN1CCN(c2ccccc2)CC1, CCN1CC[NH+](c2ccccc2)CC1, 962.2
- tert-butyl: CC(C)(C)N1CCN(c2ccccc2)CC1, CC(C)(C)N1CC[NH+](c2ccccc2)CC1, 969.0
- aminomethyl: NCN1CCN(c2ccccc2)CC1, NCN1CC[NH+](c2ccccc2)CC1, 971.2
- phenyl: c1ccc(N2CCN(c3ccccc3)CC2)cc1, c1ccc(N2CC[NH+](c3ccccc3)CC2)cc1, 972.5
- amino: NN1CCN(c2ccccc2)CC1, NN1CC[NH+](c2ccccc2)CC1, 982.0
- isopropyl: CC(C)N1CCN(c2ccccc2)CC1, CC(C)N1CC[NH+](c2ccccc2)CC1, 992.7